# Computed geometry and vibrations of CC#C[C@@H]1CCC=C[C@H]1CC, C11H16 (isolated molecules, Å, at the energy minimum)

27
C11H16
C -2.271 3.563 0.044
C -1.593 2.293 0.290
C -1.043 1.238 0.495
C -0.345 -0.023 0.751
C 0.515 0.069 2.015
C 1.088 -1.295 2.371
C 1.655 -1.983 1.165
C 1.418 -1.582 -0.086
C 0.511 -0.439 -0.456
C -0.370 -0.794 -1.657
C 0.399 -0.926 -2.964
H -2.768 3.555 -0.925
H -3.023 3.753 0.808
H -1.562 4.389 0.053
H -1.094 -0.807 0.909
H 1.326 0.777 1.828
H -0.079 0.466 2.838
H 1.864 -1.191 3.132
H 0.310 -1.923 2.818
H 2.291 -2.844 1.331
H 1.888 -2.118 -0.902
H 1.125 0.425 -0.739
H -1.127 -0.014 -1.765
H -0.901 -1.724 -1.437
H 0.920 0.003 -3.198
H -0.276 -1.147 -3.790
H 1.141 -1.723 -2.926

Vibrational wavenumbers, cm⁻¹: 16, 62, 67, 89, 115, 203, 218, 227, 271, 295, 319, 368, 390, 446, 513, 530, 540, 687, 710, 770, 808, 872, 895, 927, 967, 984, 993, 1040, 1057, 1058, 1062, 1085, 1109, 1133, 1136, 1175, 1207, 1228, 1252, 1282, 1293, 1318, 1339, 1364, 1379, 1380, 1400, 1417, 1420, 1434, 1484, 1493, 1494, 1496, 1499, 1509, 1514, 1700, 2312, 2991, 3007, 3017, 3027, 3038, 3040, 3046, 3065, 3073, 3096, 3112, 3116, 3119, 3120, 3151, 3173
Zero-point energy: 150.9 kcal/mol
Entropy at 298.15 K (vibrations below 60 cm^-1 counted as 60): 458.0 J/(mol K)
Rotational constants (GHz): 1.327, 0.779, 0.513